# Bond dissociation enthalpies (calculated, gas phase, 298.15 K, some bonds left out, from a machine-learned potential, ±0.5 kcal/mol)

## CC(=O)C(=O)CCl

bond: radicals formed | bond dissociation enthalpy (kcal/mol)
C-C: acetyl radical, C[C]=O + O=[C]CCl | 72.5
C-Cl: [CH2]C(=O)C(C)=O + chlorine atom, [Cl] | 73.4
C-C: CC(=O)[C]=O + [CH2]Cl | 78.7
C-C: methyl radical, [CH3] + O=[C]C(=O)CCl | 83.4
C-H: CC(=O)C(=O)[CH]Cl + hydrogen atom, [H] | 87.9
C-H: [CH2]C(=O)C(=O)CCl + hydrogen atom, [H] | 95.1

## CS(=O)COC=CC=O

C-S: C[S]=O + [CH2]OC=CC=O | 49.8
C-S: methyl radical, [CH3] + O=CC=COC[S]=O | 56.2
C-O: [CH2]S(C)=O + [O]C=CC=O | 64.4
C-H: CS(=O)COC=C[C]=O + hydrogen atom, [H] | 90.0
C-H: CS(=O)[CH]OC=CC=O + hydrogen atom, [H] | 98.0
C-C: [CH]=COCS(C)=O + formyl radical, [CH]=O | 100.7
C-H: [CH2]S(=O)COC=CC=O + hydrogen atom, [H] | 102.7
C-H: CS(=O)CO[C]=CC=O + hydrogen atom, [H] | 111.2
C-H: CS(=O)COC=[C]C=O + hydrogen atom, [H] | 115.1